Calculated bonds broken and formed (gas phase, 298.15 K, bond dissociation enthalpies in kJ/mol, from a machine-learned potential, ±3 kJ/mol)

CC(C)c1ccc(-c2ccccc2)nc1 + Br (hydrogen bromide) → CC(C)Br + c1ccc(-c2ccccn2)cc1 (2-phenylpyridine); broken C-C in CC(C)c1ccc(-c2ccccc2)nc1 427.2, Br-H in Br (hydrogen bromide) 364.7; formed C-Br in CC(C)Br 297.8, C-H in c1ccc(-c2ccccn2)cc1 (2-phenylpyridine) 475.6; ΔH 791.9 - 773.4 = 18.5 kJ/mol